Computed tautomeric equilibria (isolated molecules, 298.15 K, ±0.03 eV)

tautomer A,tautomer B,ΔH (A to B) (eV),ΔG (A to B) (eV)
CC(=O)Nc1ccc2cccc(C(F)(F)F)c2c1,CC(O)=Nc1ccc2cccc(C(F)(F)F)c2c1,0.406,0.438
CC(=O)Nc1ccc2cccc(C(F)(F)F)c2c1,C=C(O)Nc1ccc2cccc(C(F)(F)F)c2c1,1.030,1.058
CC(=O)Nc1ccc2cccc(C(N)=O)c2c1,C=C(O)Nc1ccc2cccc(C(N)=O)c2c1,1.040,1.065
CC(=O)Nc1ccc2cccc(C(N)=O)c2c1,C=C(O)N=C1C=CC2=CC=CC(C(N)=O)C2=C1,2.551,2.572
CC(=O)Nc1ccc2cccc(C(N)=O)c2c1,C=C(O)N=C1C=CC2=CC=CC(C(=N)O)C2=C1,3.088,3.122
CC(=O)Nc1ccc2cccc(C(N)=O)c2c1,C=C(O)Nc1ccc2cccc(C(=N)O)c2c1,1.564,1.608
CC(=O)Nc1ccc2cccc(C)c2c1,CC(O)=Nc1ccc2cccc(C)c2c1,0.456,0.482
CC(=O)Nc1ccc2cccc(C)c2c1,C=C(O)Nc1ccc2cccc(C)c2c1,1.054,1.079
CC(=O)Nc1ccc2cccc(C3CC3)c2c1,C=C(O)Nc1ccc2cccc(C3CC3)c2c1,1.051,1.078
CC(=O)Nc1ccc2cccc(C3CC3)c2c1,CC(O)=Nc1ccc2cccc(C3CC3)c2c1,0.432,0.458
CC(=O)Nc1ccc2cccc(C=O)c2c1,C=C(O)Nc1ccc2cccc(C=O)c2c1,1.046,1.076
CC(=O)Nc1ccc2cccc(C=O)c2c1,CC(=O)N=C1C=Cc2cccc(=CO)c2=C1,1.850,1.853
CC(=O)Nc1ccc2cccc(C=O)c2c1,C=C(O)N=C1C=Cc2cccc(=CO)c2=C1,2.538,2.580
CC(=O)Nc1ccc2cccc(C=O)c2c1,CC(=O)N=C1C=CC2=CC=CC(C=O)C2=C1,2.022,1.997
CC(=O)Nc1ccc2cccc(CN)c2c1,C=C(O)Nc1ccc2cccc(CN)c2c1,1.060,1.092
CC(=O)Nc1ccc2cccc(CN)c2c1,CC(O)=Nc1ccc2cccc(CN)c2c1,0.420,0.448